A distorted molecule: computed positions (Å), displacements from the relaxed shape (Å), forces (kJ/mol/Å, ±0.9) and work on the way back, half of force times distance (kJ/mol); atoms in the order of the SMILES, hydrogens last

C=C(C)[C@@H](N)COC(C)=O:

C1: at (3.086, 0.558, 0.436); moved by (0.000, 0.000, 0.000); force (6.6, -2.1, 7.9); work (0.0)
C2: at (2.029, -0.253, 0.514); moved by (0.000, 0.000, 0.000); force (22.6, -12.7, -32.5); work (0.0)
C3: at (1.959, -1.392, 1.488); moved by (0.000, 0.000, 0.000); force (2.7, 1.9, 2.9); work (0.0)
C4: at (0.850, -0.049, -0.409); moved by (0.000, 0.000, 0.000); force (238.4, -66.5, 131.4); work (0.0)
N5: at (0.615, -1.262, -1.193); moved by (0.000, 0.000, 0.000); force (9.4, -12.9, -4.1); work (0.0)
C6: at (-0.401, 0.258, 0.387); moved by (0.000, 0.000, 0.000); force (357.6, -90.9, 85.4); work (0.0)
O7: at (-1.083, 0.434, -0.729); moved by (0.360, -0.087, -0.161); force (-879.9, 237.6, 20.1); work (170.3)
C8: at (-2.644, 0.812, -0.032); moved by (0.000, 0.000, 0.000); force (61.0, -17.2, -2.9); work (0.0)
C9: at (-3.666, 1.056, -1.101); moved by (0.000, 0.000, 0.000); force (45.5, -11.6, -15.8); work (0.0)
O10: at (-2.843, 0.861, 1.154); moved by (0.000, 0.000, 0.000); force (133.6, -31.7, -228.3); work (0.0)
H11: at (3.116, 1.371, -0.278); moved by (0.000, 0.000, 0.000); force (0.8, -0.8, -1.9); work (0.0)
H12: at (3.941, 0.431, 1.085); moved by (0.000, 0.000, 0.000); force (1.3, 3.7, 2.9); work (0.0)
H13: at (1.188, -1.218, 2.241); moved by (0.000, 0.000, 0.000); force (0.5, 0.4, -1.3); work (0.0)
H14: at (1.702, -2.317, 0.974); moved by (0.000, 0.000, 0.000); force (-0.4, 0.4, 0.0); work (0.0)
H15: at (2.910, -1.519, 2.002); moved by (0.000, 0.000, 0.000); force (-0.4, -0.2, 0.9); work (0.0)
H16: at (1.061, 0.826, -1.035); moved by (0.000, 0.000, 0.000); force (-4.5, -1.6, 12.4); work (0.0)
H17: at (1.410, -1.441, -1.792); moved by (0.000, 0.000, 0.000); force (5.0, -0.3, 5.7); work (0.0)
H18: at (-0.187, -1.121, -1.794); moved by (0.000, 0.000, 0.000); force (13.2, -1.8, 7.1); work (0.0)
H19: at (-0.695, -0.588, 1.005); moved by (0.000, 0.000, 0.000); force (-19.1, -13.2, -1.4); work (0.0)
H20: at (-0.261, 1.133, 1.020); moved by (0.000, 0.000, 0.000); force (-7.9, 21.5, 0.8); work (0.0)
H21: at (-4.614, 1.309, -0.640); moved by (0.000, 0.000, 0.000); force (1.2, 0.4, 7.3); work (0.0)
H22: at (-3.776, 0.162, -1.712); moved by (0.000, 0.000, 0.000); force (6.9, -0.1, 1.8); work (0.0)
H23: at (-3.334, 1.863, -1.750); moved by (0.000, 0.000, 0.000); force (6.1, -2.4, 1.5); work (0.0)

Sum of the work: 170.3 kJ/mol. Energy above the relaxed shape: 215.7 kJ/mol